Conformers (calculated, isolated molecules, atoms numbered as in the SMILES, hydrogens last, machine-learned potential, ±0.004 eV):

O=CCC(CC=O)c1cccs1:

{"conformer": "1", "shape": "O1-C2-C3-C4 134°; C2-C3-C4-C5 175°; C3-C4-C5-C6 -71°; C4-C5-C6-O7 -5°; C3-C4-C8-C9 114°", "delta_e_ev": 0.000}
{"conformer": "2", "shape": "O1-C2-C3-C4 5°; C2-C3-C4-C5 71°; C3-C4-C5-C6 68°; C4-C5-C6-O7 -85°; C3-C4-C8-C9 -26°", "delta_e_ev": 0.007}
{"conformer": "3", "shape": "O1-C2-C3-C4 -8°; C2-C3-C4-C5 -84°; C3-C4-C5-C6 57°; C4-C5-C6-O7 -106°; C3-C4-C8-C9 -118°", "delta_e_ev": 0.015}
{"conformer": "4", "shape": "O1-C2-C3-C4 8°; C2-C3-C4-C5 -57°; C3-C4-C5-C6 -159°; C4-C5-C6-O7 10°; C3-C4-C8-C9 -77°", "delta_e_ev": 0.034}
{"conformer": "5", "shape": "O1-C2-C3-C4 -6°; C2-C3-C4-C5 -71°; C3-C4-C5-C6 177°; C4-C5-C6-O7 -129°; C3-C4-C8-C9 -117°", "delta_e_ev": 0.034}

O=CC[C@H](CCC(=O)O)B(O)O:

{"conformer": "1", "shape": "O1-C2-C3-C4 -6°; C2-C3-C4-C5 -164°; C3-C4-C5-C6 168°; C4-C5-C6-C7 -175°; C5-C6-C7-O8 105°; hydrogen bond O11-H···O1 1.92 Å", "delta_e_ev": 0.000}
{"conformer": "2", "shape": "O1-C2-C3-C4 -78°; C2-C3-C4-C5 -157°; C3-C4-C5-C6 -63°; C4-C5-C6-C7 180°; C5-C6-C7-O8 107°; hydrogen bond O11-H···O1 1.85 Å", "delta_e_ev": 0.068}
{"conformer": "3", "shape": "O1-C2-C3-C4 -4°; C2-C3-C4-C5 -161°; C3-C4-C5-C6 168°; C4-C5-C6-C7 170°; C5-C6-C7-O8 112°; hydrogen bond O11-H···O1 1.96 Å", "delta_e_ev": 0.143}

O=CC[C@H](CCCO)C(F)(F)F:

{"conformer": "1", "shape": "O1-C2-C3-C4 -9°; C2-C3-C4-C5 -93°; C3-C4-C5-C6 62°; C4-C5-C6-C7 178°; C5-C6-C7-O8 63°", "delta_e_ev": 0.000}
{"conformer": "2", "shape": "O1-C2-C3-C4 -9°; C2-C3-C4-C5 -96°; C3-C4-C5-C6 64°; C4-C5-C6-C7 69°; C5-C6-C7-O8 60°", "delta_e_ev": 0.008}
{"conformer": "3", "shape": "O1-C2-C3-C4 -8°; C2-C3-C4-C5 -93°; C3-C4-C5-C6 62°; C4-C5-C6-C7 178°; C5-C6-C7-O8 62°", "delta_e_ev": 0.031}
{"conformer": "4", "shape": "O1-C2-C3-C4 -5°; C2-C3-C4-C5 -75°; C3-C4-C5-C6 167°; C4-C5-C6-C7 -169°; C5-C6-C7-O8 -177°", "delta_e_ev": 0.051}
{"conformer": "5", "shape": "O1-C2-C3-C4 -7°; C2-C3-C4-C5 -77°; C3-C4-C5-C6 167°; C4-C5-C6-C7 -58°; C5-C6-C7-O8 -171°", "delta_e_ev": 0.058}

O=CC[C@H](CCCO)[N+](=O)[O-]:

{"conformer": "1", "shape": "O1-C2-C3-C4 7°; C2-C3-C4-C5 -180°; C3-C4-C5-C6 61°; C4-C5-C6-C7 59°; C5-C6-C7-O8 -75°", "delta_e_ev": 0.000}
{"conformer": "2", "shape": "O1-C2-C3-C4 -8°; C2-C3-C4-C5 -77°; C3-C4-C5-C6 -176°; C4-C5-C6-C7 -63°; C5-C6-C7-O8 -58°", "delta_e_ev": 0.023}
{"conformer": "3", "shape": "O1-C2-C3-C4 5°; C2-C3-C4-C5 -177°; C3-C4-C5-C6 -179°; C4-C5-C6-C7 -173°; C5-C6-C7-O8 -60°", "delta_e_ev": 0.034}
{"conformer": "4", "shape": "O1-C2-C3-C4 -4°; C2-C3-C4-C5 -74°; C3-C4-C5-C6 179°; C4-C5-C6-C7 180°; C5-C6-C7-O8 178°", "delta_e_ev": 0.052}
{"conformer": "5", "shape": "O1-C2-C3-C4 -3°; C2-C3-C4-C5 -74°; C3-C4-C5-C6 -179°; C4-C5-C6-C7 180°; C5-C6-C7-O8 64°", "delta_e_ev": 0.054}

O=CC[C@H](CCCl)c1ccc(F)cc1:

{"conformer": "1", "shape": "O1-C2-C3-C4 9°; C2-C3-C4-C5 -166°; C3-C4-C5-C6 179°; C4-C5-C6-Cl7 -63°; C3-C4-C8-C9 -116°", "delta_e_ev": 0.000}
{"conformer": "2", "shape": "O1-C2-C3-C4 122°; C2-C3-C4-C5 -65°; C3-C4-C5-C6 177°; C4-C5-C6-Cl7 -63°; C3-C4-C8-C9 56°", "delta_e_ev": 0.017}
{"conformer": "3", "shape": "O1-C2-C3-C4 -134°; C2-C3-C4-C5 177°; C3-C4-C5-C6 56°; C4-C5-C6-Cl7 58°; C3-C4-C8-C9 48°", "delta_e_ev": 0.067}
{"conformer": "4", "shape": "O1-C2-C3-C4 -134°; C2-C3-C4-C5 -176°; C3-C4-C5-C6 176°; C4-C5-C6-Cl7 -178°; C3-C4-C8-C9 60°", "delta_e_ev": 0.075}
{"conformer": "5", "shape": "O1-C2-C3-C4 -16°; C2-C3-C4-C5 -83°; C3-C4-C5-C6 58°; C4-C5-C6-Cl7 -82°; C3-C4-C8-C9 59°", "delta_e_ev": 0.075}

O=CC[C@H](CCO)B(O)O:

{"conformer": "1", "shape": "O1-C2-C3-C4 -4°; C2-C3-C4-C5 -163°; C3-C4-C5-C6 161°; C4-C5-C6-O7 52°; C5-C6-O7-H19 44°; hydrogen bond O7-H···O10 2.15 Å; hydrogen bond O9-H···O1 1.97 Å", "delta_e_ev": 0.000}
{"conformer": "2", "shape": "O1-C2-C3-C4 -5°; C2-C3-C4-C5 174°; C3-C4-C5-C6 59°; C4-C5-C6-O7 57°; C5-C6-O7-H19 175°", "delta_e_ev": 0.125}
{"conformer": "3", "shape": "O1-C2-C3-C4 12°; C2-C3-C4-C5 61°; C3-C4-C5-C6 171°; C4-C5-C6-O7 -177°; C5-C6-O7-H19 -66°; hydrogen bond O10-H···O1 1.87 Å", "delta_e_ev": 0.214}
{"conformer": "4", "shape": "O1-C2-C3-C4 125°; C2-C3-C4-C5 -175°; C3-C4-C5-C6 175°; C4-C5-C6-O7 56°; C5-C6-O7-H19 71°", "delta_e_ev": 0.263}
{"conformer": "5", "shape": "O1-C2-C3-C4 120°; C2-C3-C4-C5 -66°; C3-C4-C5-C6 173°; C4-C5-C6-O7 59°; C5-C6-O7-H19 -164°", "delta_e_ev": 0.283}